One bond to hydrogen stretched or pressed, computed positions (Å) and forces (eV/Å, ±0.009). Atoms in the order of the SMILES, hydrogens last

molecule                  bond    relaxed length (Å)  length (Å)  force on H, away from its neighbour (eV/Å)  energy above the relaxed shape (eV)
O=C(S)/C=C/[C@H](O)C(F)F  S3–H11  1.337               1.230       3.800                                       0.186

# O=C(S)/C=C/[C@H](O)C(F)F

atom x y z Fx Fy Fz
O1 2.581 -1.445 -0.830 0.002 0.063 -0.036
C2 2.196 -0.354 -1.171 -0.034 -0.030 0.025
S3 3.179 0.761 -2.155 -2.907 2.365 0.242
C4 0.871 0.217 -0.833 -0.021 -0.013 0.021
C5 0.002 -0.503 -0.123 -0.002 0.003 -0.006
C6 -1.353 -0.018 0.264 0.008 -0.007 -0.014
O7 -1.539 1.301 -0.189 0.012 0.004 -0.005
C8 -1.520 -0.061 1.773 -0.006 -0.016 0.026
F9 -2.774 0.374 2.082 0.018 0.005 -0.010
F10 -1.416 -1.337 2.211 -0.002 0.019 -0.002
H11 4.129 -0.016 -2.233 2.946 -2.387 -0.247
H12 0.629 1.213 -1.179 0.005 0.001 0.002
H13 0.276 -1.500 0.199 0.006 0.006 0.000
H14 -2.107 -0.698 -0.151 -0.009 -0.003 0.004
H15 -2.432 1.571 0.039 -0.006 -0.005 0.003
H16 -0.802 0.563 2.304 -0.009 -0.005 -0.003